## Computed geometry (gas phase, Å, at the energy minimum)

29
C9H16N2S2
N -1.7918 0.9038 -0.9752
C -1.2353 -0.4466 -0.8719
C -1.7767 -0.0482 1.5739
C 1.6000 -0.3792 -0.2811
H 0.4277 1.1157 0.6708
H -2.0025 -1.2013 -1.0858
C -0.7623 -0.6445 0.5835
H -1.7788 1.2059 -1.9416
H 3.6625 0.5537 2.1995
H 1.6952 -1.4713 -0.2588
S -3.4636 -0.0847 0.9377
H 1.0472 0.9945 -1.6572
H 0.0811 -1.7379 -1.9497
H -0.4619 -0.3539 -2.8793
H -0.6524 -1.7167 0.7695
H -3.9104 0.6820 -1.2367
S 1.3964 -0.2909 2.3631
H -1.7840 -0.6012 2.5116
H -3.3778 2.0320 -0.2140
H 3.5585 -1.1435 1.7186
H 2.8411 1.3224 0.0849
H -1.5150 0.9854 1.7999
C -3.1733 0.9993 -0.4916
N 1.1642 -0.0129 -1.6162
C 0.5832 0.0370 0.7712
H 3.7506 -0.1000 -0.4372
C 3.0813 -0.1695 1.6343
C 2.9108 0.2351 0.1695
C -0.1139 -0.6644 -1.8917
SMILES: C1N[C@H]2CN[C@H]3CCS[C@@H]3[C@H]2CS1